# Geometry (calculated, isolated molecules, Å, at the energy minimum)

## O=C(O)COc1nnsc1Cl, C4H3ClN2O3S

14
O=C(O)COc1nnsc1Cl
O 0.478 -1.392 -1.384
C 1.085 -1.373 -0.352
O 2.346 -1.812 -0.203
C 0.553 -0.880 0.975
O -0.756 -0.363 0.851
C -0.856 0.791 0.176
N 0.229 1.503 -0.204
N -0.064 2.600 -0.833
S -1.712 2.804 -0.979
C -2.059 1.362 -0.168
Cl -3.605 0.744 0.149
H 2.639 -2.119 -1.071
H 1.243 -0.142 1.382
H 0.480 -1.721 1.660

Rotational constants (GHz): 1.508, 0.546, 0.449

## CC(=O)[C@H](CF)CCN(C)C, C8H16FNO

27
CC(=O)[C@H](CF)CCN(C)C
C 2.265 -0.460 0.971
C 0.826 -0.869 1.061
O 0.458 -2.013 0.898
C -0.184 0.200 1.473
C -0.590 -0.071 2.908
F 0.528 -0.026 3.735
C -1.419 0.172 0.577
C -1.149 0.822 -0.771
N -0.025 0.213 -1.467
C -0.391 -1.075 -2.035
C 0.462 1.094 -2.514
H 2.369 0.346 0.247
H 2.879 -1.309 0.684
H 2.580 -0.082 1.945
H 0.289 1.185 1.427
H -1.029 -1.064 2.998
H -1.291 0.682 3.265
H -1.741 -0.863 0.459
H -2.239 0.710 1.059
H -2.060 0.799 -1.391
H -0.903 1.874 -0.604
H -0.687 -1.766 -1.251
H -1.213 -0.979 -2.761
H 0.472 -1.500 -2.546
H 1.316 0.635 -3.008
H 0.781 2.041 -2.081
H -0.305 1.302 -3.276

Rotational constants (GHz): 1.752, 0.679, 0.616

## C[C@H]([C@@H]1CN[C@H](/C=N\c2cccc(CO)c2)OC1)n1cnnn1, C15H20N6O2

43
C[C@H]([C@@H]1CN[C@H](/C=N\c2cccc(CO)c2)OC1)n1cnnn1
C -2.754 -1.485 -0.184
C -1.276 -1.283 -0.482
C -0.944 -1.293 -1.978
C 0.565 -1.224 -2.246
N 1.137 0.078 -1.909
C 0.389 1.143 -2.509
C 0.920 2.505 -2.104
N 1.047 2.987 -0.937
C 0.661 2.298 0.232
C -0.671 2.265 0.642
C -0.997 1.698 1.870
C -0.012 1.157 2.689
C 1.323 1.190 2.284
C 2.403 0.600 3.159
O 2.195 0.848 4.537
C 1.654 1.774 1.064
O -1.010 1.121 -2.218
C -1.579 -0.097 -2.681
N -0.502 -2.319 0.197
C 0.337 -2.226 1.236
N 0.825 -3.418 1.503
N 0.259 -4.250 0.594
N -0.538 -3.602 -0.193
H -2.915 -1.531 0.892
H -3.341 -0.657 -0.575
H -3.108 -2.414 -0.627
H -0.943 -0.342 -0.045
H -1.341 -2.214 -2.412
H 0.735 -1.397 -3.311
H 1.107 -1.998 -1.706
H 1.197 0.206 -0.907
H 0.497 1.037 -3.596
H 1.241 3.143 -2.922
H -1.432 2.685 0.001
H -2.030 1.681 2.188
H -0.265 0.729 3.650
H 2.419 -0.487 3.065
H 3.378 0.968 2.831
H 2.201 1.798 4.672
H 2.689 1.844 0.754
H -1.417 -0.190 -3.762
H -2.649 -0.024 -2.506
H 0.546 -1.306 1.751

Rotational constants (GHz): 0.303, 0.270, 0.178

## COC(=O)c1ccc2ccc(Cl)cc2n1, C11H8ClNO2

23
COC(=O)c1ccc2ccc(Cl)cc2n1
C 3.428 -1.231 2.662
O 2.457 -0.727 1.738
C 1.254 -1.279 1.860
O 0.976 -2.133 2.668
C 0.252 -0.735 0.884
C -1.057 -1.271 0.939
C -1.992 -0.796 0.062
C -1.624 0.208 -0.861
C -2.525 0.758 -1.805
C -2.115 1.730 -2.676
C -0.778 2.184 -2.632
Cl -0.293 3.410 -3.751
C 0.126 1.680 -1.739
C -0.287 0.675 -0.831
N 0.639 0.196 0.043
H 3.564 -2.300 2.520
H 3.107 -1.046 3.683
H 4.341 -0.693 2.441
H -1.277 -2.036 1.667
H -3.005 -1.175 0.064
H -3.546 0.399 -1.830
H -2.794 2.157 -3.399
H 1.148 2.024 -1.706

Rotational constants (GHz): 1.221, 0.264, 0.218